**Enthalpies of homolysis of FC(F)n1cccn1 (computed, isolated molecules, 298.15 K, ±0.5 kcal/mol)**

bond: radicals formed; enthalpy of homolysis (kcal/mol)
C-H: FC(F)n1[c]ccn1 + hydrogen atom ([H]); 121.1
C-H: FC(F)n1c[c]cn1 + hydrogen atom ([H]); 120.8
C-F: fluorine atom ([F]) + F[CH]n1cccn1; 118.5
C-H: FC(F)n1cc[c]n1 + hydrogen atom ([H]); 117.9
C-H: F[C](F)n1cccn1 + hydrogen atom ([H]); 104.0
C-N: F[CH]F + C1=C[N]N=C1; 100.9